## Deprotonation enthalpies, calculated (isolated molecules, 298.15 K, from a machine-learned potential, ±0.02 eV)

### C#CN1CCC(C=C)C1

ion formed	atom	deprotonation enthalpy (eV)
[C-]#CN1CCC(C=C)C1	C	16.521

### C=COC(=O)C[Si](C)(C)C

ion formed	atom	deprotonation enthalpy (eV)
C=COC(=O)[CH-][Si](C)(C)C	C	15.302

### CC(=O)OC(C)CF

ion formed	atom	deprotonation enthalpy (eV)
[CH2-]C(=O)OC(C)CF	C	15.910

### C#Cc1ccncc1N(C)C

ion formed	atom	deprotonation enthalpy (eV)
[C-]#Cc1ccncc1N(C)C	C	15.751